Calculated tautomeric equilibria (isolated molecules, 298.15 K, ±0.7 kcal/mol)

tautomer A	tautomer B	ΔH (A to B) (kcal/mol)	ΔG (A to B) (kcal/mol)
CC(=O)Oc1ccc2c(S(C)(=O)=O)c[nH]c2c1	C=C(O)Oc1ccc2c(S(C)(=O)=O)c[nH]c2c1	24.4	25.0